Computed geometry of CC(=O)CC/C=C/c1ccc(C(F)(F)F)cc1, C13H13F3O (isolated molecules, Å, at the energy minimum)

30
CC(=O)CC/C=C/c1ccc(C(F)(F)F)cc1 C13H13F3O
H -1.3851 3.2581 -1.3240
C -0.9118 1.2456 -0.7613
H -0.5522 1.5387 0.2145
C 3.3863 -0.5062 3.7292
C -0.4260 -1.1735 -0.2522
H -0.2155 -0.0946 1.5449
F -3.3393 2.4980 -4.5878
H 2.4696 -1.8124 1.5122
H -1.3481 -1.4731 -2.7248
H -2.1814 0.2586 -4.2712
C 1.9708 -0.8537 3.3471
H 2.1728 -2.8937 2.8499
F -1.3338 3.2591 -4.7211
O 1.0209 -0.2564 3.8049
C -0.1224 -1.0513 1.0449
H 3.8731 -0.0184 2.8836
C -0.8974 -0.1021 -1.1380
C -2.3006 2.9170 -3.8544
F -2.6777 4.0391 -3.2336
H 0.2974 -3.1172 1.3244
C -1.3540 -0.4359 -2.4167
H 3.3851 0.1671 4.5805
H 3.9586 -1.4046 3.9565
H -0.3426 -2.1529 -0.7139
C -1.3770 2.2218 -1.6283
C -1.8228 0.5349 -3.2902
C 1.8015 -1.9888 2.3596
C 0.3636 -2.1867 1.8894
H -0.2750 -2.2828 2.7690
C -1.8371 1.8663 -2.8928

Rotational constants (GHz): 1.238, 0.143, 0.135